## Computed tautomers (gas phase, 298.15 K, machine-learned potential, ±0.4 kcal/mol)

tautomer A	tautomer B	ΔH (A to B) (kcal/mol)	ΔG (A to B) (kcal/mol)	B at equilibrium (%)
O=C(O)C1C=CN=CC1=O	O=C(O)c1ccncc1O	-29.7	-29.0	>99
CCCC=C(O)OC	CCCCC(=O)OC	-28.6	-28.2	>99